Calculated molecules in contact (isolated molecules, best geometry found, against the relaxed molecules far apart, ±0.1 kcal/mol)

pair	binding energy (kcal/mol)
N-methylacetamide, CNC(C)=O with uracil, O=c1cc[nH]c(=O)[nH]1	13.1
CCC(C)(C)F with N-methylacetamide, CNC(C)=O	5.2
C[C@@H](F)CF with bromomethane, CBr	3.5
dimethyl sulfone, CS(C)(=O)=O with acrolein, C=CC=O	7.2
pyrrole, c1cc[nH]c1 with neopentane, CC(C)(C)C	2.9
Cl[P@@H]CBr with ammonia, N	4.6